Conformers of CN[C@@H]1CC[C@@H]2CCN[C@H]2C1, calculated (isolated molecules, atoms numbered as in the SMILES, hydrogens last, ±0.1 kcal/mol):

| conformer | shape | relative energy (kcal/mol) |
| --- | --- | --- |
| 1 | C1-N2-C3-C4 -72°; N2 on C3 axial; C7 on C6 equatorial; N9 on C10 equatorial | 0.00 |
| 2 | C1-N2-C3-C4 -166°; N2 on C3 axial; C7 on C6 equatorial; N9 on C10 equatorial | 0.04 |
| 3 | C1-N2-C3-C4 -69°; N2 on C3 axial; C7 on C6 equatorial; N9 on C10 equatorial | 0.94 |
| 4 | C1-N2-C3-C4 -172°; N2 on C3 axial; C7 on C6 equatorial; N9 on C10 equatorial | 1.08 |
| 5 | C1-N2-C3-C4 -171° | 4.73 |